**Interaction energies (calculated, isolated molecules, molecules kept rigid in the shapes that they have in contact, zero with the same shapes far apart, from a machine-learned potential, ±0.4 kJ/mol)**

C=C(C)[P@@H]C and CC(C)=O, P···C

distance (Å): energy (kJ/mol)
- 3.09: -12.8
- 3.29: -19.7
- 3.49: -21.4
- 3.69: -20.4
- 3.89: -18.2
- 4.19: -14.5
- 4.49: -11.2
- 4.99: -7.1
- 5.49: -4.6
- 6.49: -2.1
- 7.49: -1.1
- 9.49: -0.4

C=C(C)[SiH2]C and CC(N)=O, C···H

- 2.08: -13.6
- 2.28: -22.2
- 2.48: -24.1
- 2.68: -23.0
- 2.88: -20.5
- 3.18: -16.2
- 3.48: -12.3
- 3.98: -7.6
- 4.48: -4.7
- 5.48: -2.0
- 6.48: -1.0
- 8.48: -0.3